Reaction enthalpies from bond strengths (computed, gas phase, 298.15 K, bond dissociation enthalpies in kcal/mol, from a machine-learned potential, ±0.5 kcal/mol)

N#Cc1ccc(C2NC2Br)cc1 + hydrogen ([H][H]) → BrC1CN1 + benzonitrile (N#Cc1ccccc1): ΔH -2.9 kcal/mol
  broken: C-C in N#Cc1ccc(C2NC2Br)cc1 111.7, H-H in hydrogen ([H][H]) 104.1
  formed: C-H in BrC1CN1 105.5, C-H in benzonitrile (N#Cc1ccccc1) 113.2